Calculated positions (Å), a relaxed molecule. Atoms in no particular order

30
C11H16NOP
C -0.067 0.529 -1.925
C -0.216 1.054 1.235
H 1.598 -1.615 -2.820
C 0.651 0.250 5.248
H -1.612 1.833 -2.251
H 0.089 1.977 0.762
C 0.642 -1.756 -3.323
H 0.766 -0.193 6.231
N -0.936 1.650 -1.515
C -1.185 0.320 -0.958
C 0.079 0.829 2.579
H -1.361 -2.210 2.935
C -1.041 -1.301 2.445
H 0.834 1.818 -4.515
H 0.930 0.591 -1.496
H 0.016 -2.412 -2.719
C -0.913 0.115 0.486
H 1.254 0.378 -5.444
P -0.226 -0.162 -3.597
C -0.330 -0.356 3.184
C -1.327 -1.064 1.112
H 0.619 1.581 3.134
H 1.636 0.423 4.809
H -1.878 -1.805 0.547
C 1.116 0.769 -4.436
H 2.060 0.695 -3.894
H 0.123 1.201 5.335
H 0.817 -2.242 -4.283
H -2.042 -0.221 -1.347
O -0.091 -0.679 4.484

Bonds of each atom but hydrogen, with their lengths:
C1: N9 1.476, C10 1.493, H15 1.087, P19 1.816
C2: H6 1.081, C11 1.394, C17 1.389
C4: H8 1.084, H23 1.092, H27 1.091, O30 1.413
C7: H3 1.089, H16 1.090, P19 1.836, H28 1.090
N9: C1 1.476, H5 1.016, C10 1.463
C10: C1 1.493, N9 1.463, C17 1.484, H29 1.086
C11: C2 1.394, C20 1.392, H22 1.079
C13: H12 1.081, C20 1.395, C21 1.384
C17: C2 1.389, C10 1.484, C21 1.398
P19: C1 1.816, C7 1.836, C25 1.836
C20: C11 1.392, C13 1.395, O30 1.361
C21: C13 1.384, C17 1.398, H24 1.083
C25: H14 1.089, H18 1.090, P19 1.836, H26 1.091
O30: C4 1.413, C20 1.361

Aromatic bonds: C2:C11, C2:C17, C11:C20, C13:C20, C13:C21, C17:C21

SMILES: COc1ccc([C@H]2N[C@@H]2P(C)C)cc1

Atoms in the order of the SMILES: C4, O30, C20, C11, C2, C17, C10, N9, C1, P19, C25, C7, C21, C13